Enthalpies of isomers, computed (gas phase, 298.15 K)

**C8H12O3 (±0.5 kcal/mol)**

isomer: relative enthalpy (kcal/mol)
- C=C[C@@H](OC)O/C=C/C(C)=O: 9.5
- C=C(CO)CO/C=C\[C@@H]1CO1: 37.7
- COC[C@@H]1C=C(CC(=O)O)C1: 0.0
- C#CCCOC(=O)CCOC: 15.2

**C8H7ClN2OS (±0.6 kcal/mol)**

- Clc1cc(CSc2cnoc2)c[nH]1: 18.0
- Clc1ncsc1NCc1ccco1: 0.0

**C15H14N8O (±1 kcal/mol)**

- O=C(c1cnncn1)[C@@H]1NCCCCc2c1cnc1nncnc21: 8.1
- C(=N\c1cnnc2c1CCCC2)/n1cccc1/N=N/c1ncno1: 31.5
- NNc1cnccc1/N=C/c1cncc(COc2cncnc2)n1: 0.0